Effects of one substituent (calculated, gas phase, 298.15 K, ±2 kJ/mol):

**Deprotonation enthalpy**

substituent: molecule | product | deprotonation enthalpy (kJ/mol)
- nitro: O=C(O)OC[N+](=O)[O-] | O=C(O)O[CH-][N+](=O)[O-] | 1467
- formyl: O=CCOC(=O)O | O=C[CH-]OC(=O)O | 1480
- methylsulfonyl: CS(=O)(=O)COC(=O)O | CS(=O)(=O)[CH-]OC(=O)O | 1483
- carboxy: O=C(O)COC(=O)O | O=C(O)[CH-]OC(=O)O | 1512
- cyano: N#CCOC(=O)O | N#C[CH-]OC(=O)O | 1514
- methoxycarbonyl: COC(=O)COC(=O)O | COC(=O)[CH-]OC(=O)O | 1522
- methylsulfinyl: CS(=O)COC(=O)O | CS(=O)[CH-]OC(=O)O | 1527
- carbamoyl: NC(=O)COC(=O)O | NC(=O)[CH-]OC(=O)O | 1541

**Imine formation with methylamine with CN**

substituent: molecule | product | reaction enthalpy (kJ/mol)
- trifluoromethoxy: C=C(C)CC(=O)COC(F)(F)F | C=C(C)CC(COC(F)(F)F)=NC + O | -9
- hydroxy: C=C(C)CC(=O)CO | C=C(C)CC(CO)=NC + O | -8
- 4-aminophenyl: C=C(C)CC(=O)Cc1ccc(N)cc1 | C=C(C)CC(Cc1ccc(N)cc1)=NC + O | -3
- H: C=C(C)CC(C)=O | C=C(C)CC(C)=NC + O | -2
- 4-cyanophenyl: C=C(C)CC(=O)Cc1ccc(C#N)cc1 | C=C(C)CC(Cc1ccc(C#N)cc1)=NC + O | -1
- ethyl: C=C(C)CC(=O)CCC | C=C(C)CC(CCC)=NC + O | 1
- 2-hydroxyethyl: C=C(C)CC(=O)CCCO | C=C(C)CC(CCCO)=NC + O | 3

**Proton affinity**

substituent: molecule | product | proton affinity (kJ/mol)
- trifluoromethyl: FC(F)(F)c1cc(Cc2ccccc2)[nH]n1 | FC(F)(F)c1cc(Cc2ccccc2)[nH][nH+]1 | 890
- methylsulfonyl: CS(=O)(=O)c1cc(Cc2ccccc2)[nH]n1 | CS(=O)(=O)c1cc(Cc2ccccc2)[nH][nH+]1 | 899
- cyanomethyl: N#CCc1cc(Cc2ccccc2)[nH]n1 | N#CCc1cc(Cc2ccccc2)[nH][nH+]1 | 916
- ethynyl: C#Cc1cc(Cc2ccccc2)[nH]n1 | C#Cc1cc(Cc2ccccc2)[nH][nH+]1 | 929
- hydroxy: Oc1cc(Cc2ccccc2)[nH]n1 | Oc1cc(Cc2ccccc2)[nH][nH+]1 | 931
- H: c1ccc(Cc2ccn[nH]2)cc1 | c1ccc(Cc2cc[nH+][nH]2)cc1 | 934
- ethyl: CCc1cc(Cc2ccccc2)[nH]n1 | CCc1cc(Cc2ccccc2)[nH][nH+]1 | 954
- amino: Nc1cc(Cc2ccccc2)[nH]n1 | Nc1cc(Cc2ccccc2)[nH][nH+]1 | 957
- isopropyl: CC(C)c1cc(Cc2ccccc2)[nH]n1 | CC(C)c1cc(Cc2ccccc2)[nH][nH+]1 | 957
- cyclopropyl: c1ccc(Cc2cc(C3CC3)n[nH]2)cc1 | c1ccc(Cc2cc(C3CC3)[nH+][nH]2)cc1 | 958
- allyl: C=CCc1cc(Cc2ccccc2)[nH]n1 | C=CCc1cc(Cc2ccccc2)[nH][nH+]1 | 958
- tert-butyl: CC(C)(C)c1cc(Cc2ccccc2)[nH]n1 | CC(C)(C)c1cc(Cc2ccccc2)[nH][nH+]1 | 962